## Calculated bond strengths of CC(=O)Oc1cccc([N+](=O)[O-])c1C(C)(C)C (gas phase, 298.15 K, ±3 kJ/mol)

{"bond": "C-H", "radicals_formed": "CC(=O)Oc1cc[c]c([N+](=O)[O-])c1C(C)(C)C + [H]", "bond_dissociation_enthalpy_kj_per_mol": 480.7}
{"bond": "C-H", "radicals_formed": "CC(=O)Oc1c[c]cc([N+](=O)[O-])c1C(C)(C)C + [H]", "bond_dissociation_enthalpy_kj_per_mol": 477.5}
{"bond": "C-H", "radicals_formed": "CC(=O)Oc1[c]ccc([N+](=O)[O-])c1C(C)(C)C + [H]", "bond_dissociation_enthalpy_kj_per_mol": 476.8}
{"bond": "C-H", "radicals_formed": "[CH2]C(C)(C)c1c(OC(C)=O)cccc1[N+](=O)[O-] + [H]", "bond_dissociation_enthalpy_kj_per_mol": 415.9}
{"bond": "C-H", "radicals_formed": "[CH2]C(=O)Oc1cccc([N+](=O)[O-])c1C(C)(C)C + [H]", "bond_dissociation_enthalpy_kj_per_mol": 412.4}
{"bond": "C-C", "radicals_formed": "[CH3] + CC(C)(C)c1c(O[C]=O)cccc1[N+](=O)[O-]", "bond_dissociation_enthalpy_kj_per_mol": 392.9}
{"bond": "C-O", "radicals_formed": "CC([O])=O + CC(C)(C)c1[c]cccc1[N+](=O)[O-]", "bond_dissociation_enthalpy_kj_per_mol": 389.0}
{"bond": "C-C", "radicals_formed": "CC(=O)Oc1[c]c([N+](=O)[O-])ccc1 + C[C](C)C", "bond_dissociation_enthalpy_kj_per_mol": 381.5}
{"bond": "C-O", "radicals_formed": "C[C]=O + CC(C)(C)c1c([O])cccc1[N+](=O)[O-]", "bond_dissociation_enthalpy_kj_per_mol": 310.3}
{"bond": "C-C", "radicals_formed": "C[C](C)c1c(OC(C)=O)cccc1[N+](=O)[O-] + [CH3]", "bond_dissociation_enthalpy_kj_per_mol": 299.5}
{"bond": "C-N", "radicals_formed": "CC(=O)Oc1ccc[c]c1C(C)(C)C + O=[N+][O-]", "bond_dissociation_enthalpy_kj_per_mol": 257.4}